Isomers (calculated, gas phase, 298.15 K, machine-learned potential, ±1.1 kJ/mol):

**C8H11N**

isomer: relative enthalpy (kJ/mol)
- N#CC[C@H]1[C@@H]2CCC[C@H]12: 0
- CC#C/C=C(\N)C1CC1: 160
- C#C/C=C(\CN)C1CC1: 216

**C15H27NS**

- C1CCC[C@]23SCCC[C@H]2CNCC[C@H]3CC1: 0
- C1CCC[C@]23SCCC[C@@H]2CNCC[C@@H]3CC1: 4
- C1CCC[C@]23SCCC[C@H]2CNCC[C@@H]3CC1: 1
- C1CCC[C@]23SCCC[C@@H]2CNCC[C@H]3CC1: 3

**C13H14O2**

- C=C/C=C(\C(=O)CO)c1ccc(C)cc1: 9
- C=C/C=C(/C(=O)CO)c1ccc(C)cc1: 0